Acidities (calculated, isolated molecules, 298.15 K, machine-learned potential, ±0.5 kcal/mol):

**NC(=O)C=CC=NF**

ion formed: atom | deprotonation enthalpy (kcal/mol)
[NH-]C(=O)C=CC=NF: N | 344.8

**NC=CC=NC(N)=O**

[NH-]C=CC=NC(N)=O: N | 342.6
[NH-]C(=O)N=CC=CN: N | 361.5